**Enthalpies of isomers of C15H14FNO (calculated, gas phase, 298.15 K, ±1.2 kJ/mol)**

isomer	ΔH relative to the lowest isomer listed (kJ/mol)
C=C[C@H](N/C=C\c1ccco1)c1ccc(F)cc1	0
C=C[C@H](N/C=C/c1ccco1)c1ccc(F)cc1	4